Conformers (computed, gas phase, atoms numbered as in the SMILES, hydrogens last, from a machine-learned potential, ±0.004 eV)

CC(=O)Nc1cccc2cc(C(F)(F)F)[nH]c12:

conformer: shape, ΔE (eV)
1: C1-C2-N4-C5 -176°; C2-N4-C5-C6 155°; C10-C11-C12-F13 -125°; hydrogen bond N16-H···O3 1.85 Å, 0.000
2: C1-C2-N4-C5 7°; C2-N4-C5-C6 98°; C10-C11-C12-F13 -113°, 0.209
3: C1-C2-N4-C5 -9°; C2-N4-C5-C6 -96°; C10-C11-C12-F13 6°, 0.210
4: C1-C2-N4-C5 178°; C2-N4-C5-C6 1°; C10-C11-C12-F13 -60°, 0.290

FC[C@@H]1C=C[C@H](C(F)(F)F)C=C1:

1: F1-C2-C3-C4 -63°; C5-C6-C7-F8 58°, 0.000
2: F1-C2-C3-C4 63°; C5-C6-C7-F8 177°, 0.061

CC(=O)Oc1ccc([Si](C)(C)C)[nH]1:

1: C1-C2-O4-C5 -180°; C2-O4-C5-C6 180°; C7-C8-Si9-C10 0°; hydrogen bond N13-H···O3 2.03 Å, 0.000
2: C1-C2-O4-C5 -180°; C2-O4-C5-C6 0°; C7-C8-Si9-C10 -118°, 0.081
3: C1-C2-O4-C5 -180°; C2-O4-C5-C6 1°; C7-C8-Si9-C10 161°, 0.090
4: C1-C2-O4-C5 1°; C2-O4-C5-C6 -86°; C7-C8-Si9-C10 -126°, 0.209
5: C1-C2-O4-C5 -1°; C2-O4-C5-C6 85°; C7-C8-Si9-C10 -141°, 0.212